# Bonds broken and formed (computed, gas phase, 298.15 K, bond dissociation enthalpies in kJ/mol, machine-learned potential, ±2 kJ/mol)

c1scc2c1CCCC2 + chlorine (ClCl) -> ClC1CCc2cscc2C1 + hydrogen chloride (Cl): ΔH -132 kJ/mol
  broken: C-H in c1scc2c1CCCC2 414, Cl-Cl in chlorine (ClCl) 242
  formed: C-Cl in ClC1CCc2cscc2C1 357, H-Cl in hydrogen chloride (Cl) 431

c1scc2c1CCCN2 + chloromethane (CCl) -> methane (C) + ClC1CNc2cscc2C1: ΔH -29 kJ/mol
  broken: H-C in c1scc2c1CCCN2 419, C-Cl in chloromethane (CCl) 350
  formed: H-C in methane (C) 438, C-Cl in ClC1CNc2cscc2C1 360

c1snc2c1OCCC2 + chlorine (ClCl) -> hydrogen chloride (Cl) + ClC1CCOc2csnc21: ΔH -121 kJ/mol
  broken: H-C in c1snc2c1OCCC2 368, Cl-Cl in chlorine (ClCl) 242
  formed: H-Cl in hydrogen chloride (Cl) 431, C-Cl in ClC1CCOc2csnc21 300